## Geometry, calculated (isolated molecules, Å, at the energy minimum)

### NCc1ccc2ccc(C=O)nc2c1, C11H10N2O

24
NCc1ccc2ccc(C=O)nc2c1
N 3.248 -0.655 2.403
C 2.957 0.296 1.332
C 1.499 0.240 0.962
C 0.519 0.358 1.983
C -0.816 0.328 1.682
C -1.247 0.173 0.342
C -2.610 0.134 -0.031
C -2.939 -0.022 -1.350
C -1.891 -0.138 -2.290
C -2.195 -0.310 -3.736
O -3.317 -0.380 -4.180
N -0.609 -0.105 -1.990
C -0.273 0.049 -0.681
C 1.102 0.084 -0.340
H 3.143 -1.603 2.063
H 4.205 -0.555 2.711
H 3.555 0.147 0.427
H 3.189 1.293 1.710
H 0.851 0.460 3.006
H -1.558 0.422 2.463
H -3.373 0.229 0.730
H -3.960 -0.059 -1.699
H -1.301 -0.371 -4.377
H 1.821 -0.016 -1.142

Rotational constants (GHz): 2.034, 0.351, 0.305

### NCc1ccc2ccc(Cl)nc2c1, C10H9ClN2

22
NCc1ccc2ccc(Cl)nc2c1
N -3.000 2.205 -0.099
C -1.685 2.268 -0.735
C -0.798 1.167 -0.223
C -0.641 0.994 1.176
C 0.181 0.019 1.673
C 0.886 -0.840 0.796
C 1.754 -1.864 1.244
C 2.394 -2.653 0.330
C 2.147 -2.398 -1.040
Cl 2.961 -3.406 -2.194
N 1.365 -1.475 -1.508
C 0.725 -0.680 -0.599
C -0.128 0.337 -1.087
H -3.489 1.371 -0.398
H -3.564 2.995 -0.382
H -1.242 3.230 -0.471
H -1.715 2.216 -1.828
H -1.195 1.642 1.841
H 0.303 -0.109 2.741
H 1.905 -2.013 2.304
H 3.068 -3.445 0.617
H -0.232 0.437 -2.159

Rotational constants (GHz): 1.883, 0.353, 0.303

### NCc1ccc2ccc(N)nc2c1, C10H11N3

24
NCc1ccc2ccc(N)nc2c1
N 3.430 1.091 -1.930
C 3.032 -0.075 -1.141
C 1.714 0.172 -0.459
C 1.535 1.352 0.304
C 0.351 1.583 0.954
C -0.709 0.652 0.870
C -1.957 0.835 1.518
C -2.929 -0.110 1.385
C -2.661 -1.258 0.584
N -3.622 -2.244 0.486
N -1.524 -1.462 -0.036
C -0.542 -0.524 0.105
C 0.690 -0.738 -0.555
H 2.780 1.227 -2.694
H 4.342 0.943 -2.341
H 2.958 -1.000 -1.722
H 3.802 -0.231 -0.383
H 2.343 2.068 0.352
H 0.213 2.482 1.540
H -2.124 1.722 2.114
H -3.887 -0.008 1.876
H -4.577 -1.946 0.577
H -3.460 -2.889 -0.270
H 0.799 -1.644 -1.136

Rotational constants (GHz): 2.140, 0.457, 0.385

### NCc1ccc2ccc(O)nc2c1, C10H10N2O

23
NCc1ccc2ccc(O)nc2c1
N -3.191 2.097 0.679
C -1.851 2.413 0.185
C -0.945 1.219 0.315
C -0.864 0.538 1.553
C -0.031 -0.540 1.700
C 0.758 -0.992 0.617
C 1.637 -2.102 0.708
C 2.364 -2.480 -0.381
C 2.200 -1.730 -1.574
O 2.930 -2.121 -2.638
N 1.408 -0.706 -1.712
C 0.677 -0.320 -0.623
C -0.190 0.788 -0.749
H -3.621 1.398 0.088
H -3.780 2.918 0.646
H -1.461 3.225 0.803
H -1.829 2.759 -0.853
H -1.480 0.878 2.374
H 0.034 -1.060 2.647
H 1.722 -2.638 1.644
H 3.048 -3.315 -0.368
H 2.704 -1.513 -3.351
H -0.239 1.286 -1.709

Rotational constants (GHz): 2.153, 0.455, 0.384

### NCc1ccc2ccc(S)cc2n1, C10H10N2S

23
NCc1ccc2ccc(S)cc2n1
N 1.794 -1.864 2.783
C 1.127 -0.588 2.944
C 0.382 -0.058 1.735
C -0.576 0.975 1.910
C -1.224 1.479 0.818
C -0.922 0.958 -0.461
C -1.538 1.413 -1.651
C -1.206 0.870 -2.862
C -0.237 -0.163 -2.938
S 0.110 -0.794 -4.545
C 0.376 -0.622 -1.797
C 0.045 -0.070 -0.539
N 0.685 -0.563 0.562
H 1.099 -2.583 2.624
H 2.339 -1.837 1.930
H 1.871 0.162 3.226
H 0.433 -0.652 3.784
H -0.784 1.343 2.906
H -1.963 2.263 0.916
H -2.278 2.201 -1.592
H -1.679 1.223 -3.768
H 1.029 -1.685 -4.161
H 1.118 -1.408 -1.823

Rotational constants (GHz): 1.487, 0.397, 0.315

### NCc1ccc2ccc(S)nc2c1, C10H10N2S

23
NCc1ccc2ccc(S)nc2c1
N 0.682 2.263 3.086
C 1.062 0.900 2.714
C 0.325 0.466 1.476
C -1.084 0.605 1.422
C -1.782 0.195 0.317
C -1.107 -0.369 -0.791
C -1.770 -0.810 -1.961
C -1.043 -1.338 -2.988
C 0.368 -1.423 -2.840
S 1.270 -2.106 -4.191
N 1.023 -1.030 -1.778
C 0.299 -0.503 -0.746
C 0.996 -0.073 0.407
H 1.002 2.915 2.381
H 1.127 2.525 3.955
H 2.136 0.765 2.550
H 0.778 0.247 3.542
H -1.593 1.050 2.264
H -2.859 0.299 0.277
H -2.847 -0.725 -2.030
H -1.512 -1.685 -3.897
H 2.456 -1.985 -3.585
H 2.072 -0.183 0.416

Rotational constants (GHz): 1.875, 0.358, 0.306